# Computed enthalpies of isomers of C11H16N4S2 (isolated molecules, 298.15 K, from a machine-learned potential, ±1.1 kJ/mol)

isomer                                       ΔH relative to the lowest isomer listed (kJ/mol)
c1nsc(/N=N/[C@@H]2CC[C@H]3CSCC[C@H]3C2)n1    0
c1nsc(/N=N/[C@@H]2CC[C@@H]3CSCC[C@H]3C2)n1   17
c1nsc(/N=N/[C@@H]2CC[C@@H]3CSCC[C@@H]3C2)n1  20